## Bond dissociation enthalpies of COC(=O)C1CCCC1N, computed (gas phase, 298.15 K, machine-learned potential, ±0.02 eV)

bond: radicals formed | bond dissociation enthalpy (eV)
C-N: COC(=O)C1[CH]CCC1 + amino radical ([NH2]) | 3.670
C-O: methyl radical ([CH3]) + NC1CCCC1C([O])=O | 3.796
C-H: COC(=O)C1CCC[C]1N + hydrogen atom ([H]) | 3.874
C-H: COC(=O)[C]1CCCC1N + hydrogen atom ([H]) | 3.883
C-C: CO[C]=O + NC1[CH]CCC1 | 3.988
C-H: COC(=O)C1[CH]CCC1N + hydrogen atom ([H]) | 4.204
C-H: COC(=O)C1C[CH]CC1N + hydrogen atom ([H]) | 4.206
C-H: COC(=O)C1CC[CH]C1N + hydrogen atom ([H]) | 4.258
C-H: [CH2]OC(=O)C1CCCC1N + hydrogen atom ([H]) | 4.310
N-H: COC(=O)C1CCCC1[NH] + hydrogen atom ([H]) | 4.363
C-O: methoxy radical (C[O]) + NC1CCCC1[C]=O | 4.370